**Bond dissociation enthalpy by substituent, calculated (isolated molecules, 298.15 K, ±0.5 kcal/mol)**

substituent: molecule | product | bond dissociation enthalpy (kcal/mol)
dimethylphosphino: CP(C)C(N)COC(F)(F)F | CP(C)C([NH])COC(F)(F)F + [H] | 98.1
aminomethyl: NCC(N)COC(F)(F)F | [NH]C(CN)COC(F)(F)F + [H] | 100.8
H: NCCOC(F)(F)F | [NH]CCOC(F)(F)F + [H] | 101.1
cyclopropyl: NC(COC(F)(F)F)C1CC1 | [NH]C(COC(F)(F)F)C1CC1 + [H] | 101.3
propynyl: CC#CC(N)COC(F)(F)F | CC#CC([NH])COC(F)(F)F + [H] | 102.2
cyano: N#CC(N)COC(F)(F)F | N#CC([NH])COC(F)(F)F + [H] | 104.1
chloro: NC(Cl)COC(F)(F)F | [NH]C(Cl)COC(F)(F)F + [H] | 105.2